**Computed reaction enthalpies from bond strengths (gas phase, 298.15 K, bond dissociation enthalpies in kJ/mol, ±2 kJ/mol)**

C#Cc1cc2cccc(Cl)c2[nH]1 + ClCl → Cl + C#Cc1[nH]c2c(Cl)cccc2c1Cl; broken H-C in C#Cc1cc2cccc(Cl)c2[nH]1 505.0, Cl-Cl in ClCl 242.0; formed H-Cl in Cl 431.1, C-Cl in C#Cc1[nH]c2c(Cl)cccc2c1Cl 428.7; ΔH 747.0 - 859.8 = -112.8 kJ/mol